Reaction energies, calculated (isolated molecules, 298.15 K, ±3 kJ/mol)

| reaction | type | ΔH (kJ/mol) | Gibbs energy of reaction (kJ/mol) |
| --- | --- | --- | --- |
| CP(C)(=O)CC(=O)O + C = CC(=O)O + CP(C)(C)=O | exchange of groups with methane | 8 | -2 |
| CP(C)(=O)CC(=O)O + ClCl = CP(=O)(CCl)CC(=O)O + Cl | chlorination of a saturated carbon | -96 | -95 |
| CP(C)(=O)CC(=O)O + CO = COC(=O)CP(C)(C)=O + O | esterification with methanol | -17 | -14 |
| CP(C)(=O)CC(=O)O = CP(C)(C)=O + O=C=O | loss of carbon dioxide | -30 | -74 |
| CS(=O)(=O)C(O)C=COc1ccccc1 + O = CS(=O)(=O)C(O)C(O)COc1ccccc1 | addition of water to the C=C bond | -50 | -1 |
| CS(=O)(=O)C(O)C=COc1ccccc1 + O = CS(=O)(=O)C(O)CC(O)Oc1ccccc1 | addition of water to the C=C bond | -71 | -21 |
| CS(=O)(=O)C(O)C=COc1ccccc1 + Br = CS(=O)(=O)C(O)C(Br)COc1ccccc1 | addition of hydrogen bromide to the C=C bond | -48 | 0 |
| CS(=O)(=O)C(O)C=COc1ccccc1 + ClCl = CS(=O)(=O)C(O)(Cl)C=COc1ccccc1 + Cl | chlorination of a saturated carbon | -120 | -118 |
| CP(C)(=O)c1cccc(C(F)(F)F)c1 + O[N+](=O)[O-] = CP(C)(=O)c1cc(C(F)(F)F)ccc1[N+](=O)[O-] + O | nitration of the aromatic ring with nitric acid | -103 | -96 |
| CP(C)(=O)c1cccc(C(F)(F)F)c1 + C = Cc1cccc(P(C)(C)=O)c1 + FC(F)F | exchange of groups with methane | 20 | 9 |
| CP(C)(=O)c1cccc(C(F)(F)F)c1 + ClCl = CP(C)(=O)c1cccc(C(F)(F)F)c1Cl + Cl | chlorination of the aromatic ring | -105 | -101 |
| CP(C)(=O)c1cccc(C(F)(F)F)c1 + ClCl = CP(=O)(CCl)c1cccc(C(F)(F)F)c1 + Cl | chlorination of a saturated carbon | -101 | -97 |
| OCc1ccncc1Cl + ClCl = OCc1ccnc(Cl)c1Cl + Cl | chlorination of the aromatic ring | -121 | -118 |
| OCc1ccncc1Cl + O[N+](=O)[O-] = O=[N+]([O-])c1cncc(Cl)c1CO + O | nitration of the aromatic ring with nitric acid | -103 | -94 |
| OCc1ccncc1Cl + O[N+](=O)[O-] = O=[N+]([O-])c1nccc(CO)c1Cl + O | nitration of the aromatic ring with nitric acid | -99 | -95 |
| OCc1ccncc1Cl + ClCl = OCc1c(Cl)cncc1Cl + Cl | chlorination of the aromatic ring | -111 | -108 |